**Reaction thermochemistry (computed, isolated molecules, 298.15 K, ±0.6 to 1.3 kcal/mol)**

reaction	type	ΔH (kcal/mol)	Gibbs energy of reaction (kcal/mol)
CC(=O)C1CCC(=O)C(F)C1 + O -> CC(=O)C1CCC(O)(O)C(F)C1	hydration of the carbonyl group	-10.8	1.1
CC(=O)C1CCC(=O)C(F)C1 + O -> CC(O)(O)C1CCC(=O)C(F)C1	hydration of the carbonyl group	-6.4	5.6
CC(=O)C1CCC(=O)C(F)C1 + ClCl -> CC(=O)C1CCC(=O)C(F)C1Cl + Cl	chlorination of a saturated carbon	-28.7	-28.2
CC(=O)C1CCC(=O)C(F)C1 + CN -> CN=C(C)C1CCC(=O)C(F)C1 + O	imine formation with methylamine	-2.0	-1.0
CC(=O)C1CCC(=O)C(F)C1 + CO -> COC(C)(O)C1CCC(=O)C(F)C1	addition of methanol to the carbonyl group	-6.1	7.6
CC(=O)C1CCC(=O)C(F)C1 + [H][H] -> CC(=O)C1CCC(O)C(F)C1	hydrogenation of the C=O bond	-20.6	-11.6
CC(=O)C1CCC(=O)C(F)C1 + [H][H] -> CC(O)C1CCC(=O)C(F)C1	hydrogenation of the C=O bond	-15.0	-6.1
CC(=O)C1CCC(=O)C(F)C1 + NO -> CC(=NO)C1CCC(=O)C(F)C1 + O	oxime formation	-12.1	-10.6
C=CCC1COC(=O)C1C1CCC1 + Cl -> O=C1OCC(CCCCl)C1C1CCC1	addition of hydrogen chloride to the C=C bond	-14.4	-3.3
C=CCC1COC(=O)C1C1CCC1 + Br -> O=C1OCC(CCCBr)C1C1CCC1	addition of hydrogen bromide to the C=C bond	-16.6	-5.3
C=CCC1COC(=O)C1C1CCC1 + O -> CC(O)CC1COC(=O)C1C1CCC1	addition of water to the C=C bond	-12.8	-1.2
C=CCC1COC(=O)C1C1CCC1 + BrBr -> O=C1OCC(CC(Br)CBr)C1C1CCC1	addition of bromine to the C=C bond	-28.8	-16.1
C=CCC1COC(=O)C1C1CCC1 + Cl -> CC(Cl)CC1COC(=O)C1C1CCC1	addition of hydrogen chloride to the C=C bond	-16.9	-5.4
C=CCC1COC(=O)C1C1CCC1 + Br -> CC(Br)CC1COC(=O)C1C1CCC1	addition of hydrogen bromide to the C=C bond	-18.7	-7.0
C=CCC1COC(=O)C1C1CCC1 + [H][H] -> C=CCC1COC(=O)C1C(C)CC	opening of the four-membered ring with hydrogen	-34.3	-26.4
C=CCC1COC(=O)C1C1CCC1 + [H][H] -> C=CCC1COC(=O)C1CCCC	opening of the four-membered ring with hydrogen	-33.1	-25.7
NNCC(=O)Oc1nnns1 + C -> CC(=O)Oc1nnns1 + CNN	exchange of groups with methane	4.2	1.5
NNCC(=O)Oc1nnns1 + ClCl -> NNC(Cl)C(=O)Oc1nnns1 + Cl	chlorination of a saturated carbon	-28.0	-27.4
NNCC(=O)Oc1nnns1 + O -> NNCC(=O)O + Oc1nnns1	hydrolysis of the C(=O)-O bond	-4.5	-6.0
NNCC(=O)Oc1nnns1 + C -> CCNN + O=COc1nnns1	exchange of groups with methane	11.6	9.4
Nc1cc(C=O)oc1C(=O)O + [H][H] -> Nc1cc(CO)oc1C(=O)O	hydrogenation of the C=O bond	-16.5	-8.2
Nc1cc(C=O)oc1C(=O)O -> Nc1coc(C=O)c1 + O=C=O	loss of carbon dioxide	0.1	-11.0
Nc1cc(C=O)oc1C(=O)O + CN -> CNC(=O)c1oc(C=O)cc1N + O	condensation of the acid with methylamine	-9.1	-8.8
Nc1cc(C=O)oc1C(=O)O + CO -> COC(O)c1cc(N)c(C(=O)O)o1	addition of methanol to the carbonyl group	-8.9	3.6
Nc1cc(C=O)oc1C(=O)O + CO -> COC(=O)c1oc(C=O)cc1N + O	esterification with methanol	-5.0	-3.9
Nc1cc(C=O)oc1C(=O)O + O[N+](=O)[O-] -> Nc1c(C(=O)O)oc(C=O)c1[N+](=O)[O-] + O	nitration of the aromatic ring with nitric acid	-24.2	-23.1
Nc1cc(C=O)oc1C(=O)O + C -> Cc1oc(C=O)cc1N + O=CO	exchange of groups with methane	11.2	7.8
Nc1cc(C=O)oc1C(=O)O + NO -> Nc1cc(C=NO)oc1C(=O)O + O	oxime formation	-14.3	-12.6
C=CSC(C=C)C(F)(F)F + BrBr -> C=CSC(C(Br)CBr)C(F)(F)F	addition of bromine to the C=C bond	-24.5	-12.7
C=CSC(C=C)C(F)(F)F + C=CC=C -> C=CSC(C1CC=CCC1)C(F)(F)F	Diels-Alder reaction with 1,3-butadiene	-40.0	-24.9
C=CSC(C=C)C(F)(F)F + Cl -> C=CC(SC(C)Cl)C(F)(F)F	addition of hydrogen chloride to the C=C bond	-17.0	-5.8
C=CSC(C=C)C(F)(F)F + O -> C=CSC(C(C)O)C(F)(F)F	addition of water to the C=C bond	-12.5	-0.7
C=CSC(C=C)C(F)(F)F + Br -> C=CC(SCCBr)C(F)(F)F	addition of hydrogen bromide to the C=C bond	-16.5	-5.3
C=CSC(C=C)C(F)(F)F + Cl -> C=CC(SCCCl)C(F)(F)F	addition of hydrogen chloride to the C=C bond	-14.7	-3.8
C=CSC(C=C)C(F)(F)F + O -> C=CC(SCCO)C(F)(F)F	addition of water to the C=C bond	-10.2	1.5
C=CSC(C=C)C(F)(F)F + C=CC=C -> C=CC(SC1CC=CCC1)C(F)(F)F	Diels-Alder reaction with 1,3-butadiene	-40.7	-25.4
COc1cccc2ccc(C(C)C)cc12 + ClCl -> COc1cccc2cc(Cl)c(C(C)C)cc12 + Cl	chlorination of the aromatic ring	-28.6	-28.0
COc1cccc2ccc(C(C)C)cc12 + O[N+](=O)[O-] -> COc1cccc2ccc(C(C)C)c([N+](=O)[O-])c12 + O	nitration of the aromatic ring with nitric acid	-24.4	-22.9
COc1cccc2ccc(C(C)C)cc12 + C -> CC + CCc1ccc2cccc(OC)c2c1	exchange of groups with methane	3.9	2.7
COc1cccc2ccc(C(C)C)cc12 + ClCl -> CC(C)c1ccc2cccc(OCCl)c2c1 + Cl	chlorination of a saturated carbon	-28.7	-28.1
COc1cccc2ccc(C(C)C)cc12 + ClCl -> COc1cccc2ccc(C(C)CCl)cc12 + Cl	chlorination of a saturated carbon	-28.9	-28.3
COc1cccc2ccc(C(C)C)cc12 + ClCl -> COc1cccc2c(Cl)cc(C(C)C)cc12 + Cl	chlorination of the aromatic ring	-29.6	-29.1
COc1cccc2ccc(C(C)C)cc12 + O[N+](=O)[O-] -> COc1c([N+](=O)[O-])ccc2ccc(C(C)C)cc12 + O	nitration of the aromatic ring with nitric acid	-24.1	-22.7
CC(C)C(C#N)C(Cl)(c1ncno1)c1nnc(OC(F)(F)F)o1 + ClCl -> CC(C)C(C#N)C(Cl)(c1nc(Cl)no1)c1nnc(OC(F)(F)F)o1 + Cl	chlorination of the aromatic ring	-24.2	-23.4
CC(C)C(C#N)C(Cl)(c1ncno1)c1nnc(OC(F)(F)F)o1 + C -> CC(C)C(C#N)C(Cl)c1ncno1 + Cc1nnc(OC(F)(F)F)o1	exchange of groups with methane	-7.2	-11.3
CC(C)C(C#N)C(Cl)(c1ncno1)c1nnc(OC(F)(F)F)o1 + ClCl -> CC(C)C(Cl)(C#N)C(Cl)(c1ncno1)c1nnc(OC(F)(F)F)o1 + Cl	chlorination of a saturated carbon	-18.8	-17.5
CC(C)C(C#N)C(Cl)(c1ncno1)c1nnc(OC(F)(F)F)o1 + O[N+](=O)[O-] -> CC(C)C(C#N)C(Cl)(c1nc([N+](=O)[O-])no1)c1nnc(OC(F)(F)F)o1 + O	nitration of the aromatic ring with nitric acid	-16.2	-14.6
CC(C)C(C#N)C(Cl)(c1ncno1)c1nnc(OC(F)(F)F)o1 + O -> CC(C)C(C(N)=O)C(Cl)(c1ncno1)c1nnc(OC(F)(F)F)o1	addition of water to the C≡N bond	-17.7	-5.9
CC(C)C(C#N)C(Cl)(c1ncno1)c1nnc(OC(F)(F)F)o1 + C -> CC(C)C(C#N)C(Cl)c1nnc(OC(F)(F)F)o1 + Cc1ncno1	exchange of groups with methane	-7.5	-11.1
CC(C)C(C#N)C(Cl)(c1ncno1)c1nnc(OC(F)(F)F)o1 + ClCl -> CC(C)(Cl)C(C#N)C(Cl)(c1ncno1)c1nnc(OC(F)(F)F)o1 + Cl	chlorination of a saturated carbon	-25.8	-24.3
CC(C)C(C#N)C(Cl)(c1ncno1)c1nnc(OC(F)(F)F)o1 + O -> CC(C)C(C#N)C(O)(c1ncno1)c1nnc(OC(F)(F)F)o1 + Cl	exchange of chlorine for hydroxyl	-1.6	-1.5
C=CSC(C=C)C(C)=O + CN -> C=CSC(C=C)C(C)=NC + O	imine formation with methylamine	-1.1	-0.3
C=CSC(C=C)C(C)=O + OO -> C=CC(C(C)=O)S(=O)C=C + O	oxidation of the sulfur atom with hydrogen peroxide	-50.1	-48.3
C=CSC(C=C)C(C)=O + O -> C=CSC(CCO)C(C)=O	addition of water to the C=C bond	-10.9	0.4
C=CSC(C=C)C(C)=O + Br -> C=CSC(C(C)=O)C(C)Br	addition of hydrogen bromide to the C=C bond	-20.7	-9.4
C=CSC(C=C)C(C)=O + C=CC=C -> C=CSC(C(C)=O)C1CC=CCC1	Diels-Alder reaction with 1,3-butadiene	-41.4	-26.1
C=CSC(C=C)C(C)=O + [H][H] -> C=CC(SCC)C(C)=O	hydrogenation of the C=C bond	-30.3	-21.5
C=CSC(C=C)C(C)=O + BrBr -> C=CC(SC(Br)CBr)C(C)=O	addition of bromine to the C=C bond	-25.9	-14.1
C=CSC(C=C)C(C)=O + O -> C=CC(SC(C)O)C(C)=O	addition of water to the C=C bond	-12.4	-0.4
c1coc(C2COOC2)c1 + O[N+](=O)[O-] -> O=[N+]([O-])c1ccoc1C1COOC1 + O	nitration of the aromatic ring with nitric acid	-27.4	-25.7
c1coc(C2COOC2)c1 + ClCl -> ClC1OOCC1c1ccco1 + Cl	chlorination of a saturated carbon	-30.5	-30.1
c1coc(C2COOC2)c1 + ClCl -> ClC1(c2ccco2)COOC1 + Cl	chlorination of a saturated carbon	-27.5	-26.6
c1coc(C2COOC2)c1 + ClCl -> Clc1ccc(C2COOC2)o1 + Cl	chlorination of the aromatic ring	-26.3	-25.8
c1coc(C2COOC2)c1 + ClCl -> Clc1coc(C2COOC2)c1 + Cl	chlorination of the aromatic ring	-25.9	-25.3
c1coc(C2COOC2)c1 + O[N+](=O)[O-] -> O=[N+]([O-])c1coc(C2COOC2)c1 + O	nitration of the aromatic ring with nitric acid	-26.8	-25.4
NC(=O)C(Br)CCC1CCC1 + Cl -> NC(=O)C(Cl)CCC1CCC1 + Br	exchange of bromine for chlorine	1.7	1.6
NC(=O)C(Br)CCC1CCC1 + O -> N + O=C(O)C(Br)CCC1CCC1	hydrolysis of the C(=O)-N bond	3.9	3.8
NC(=O)C(Br)CCC1CCC1 + C -> CCCC1CCC1 + NC(=O)CBr	exchange of groups with methane	6.1	3.0
NC(=O)C(Br)CCC1CCC1 + ClCl -> NC(=O)C(Br)C(Cl)CC1CCC1 + Cl	chlorination of a saturated carbon	-28.6	-27.6
NC(=O)C(Br)CCC1CCC1 + [H][H] -> CCCCCCC(Br)C(N)=O	opening of the four-membered ring with hydrogen	-32.4	-25.5
NC(=O)C(Br)CCC1CCC1 -> NC(=O)C=CCC1CCC1 + Br	loss of hydrogen bromide	15.4	3.5
NC(=O)C(Br)CCC1CCC1 + C -> CC(Br)CCC1CCC1 + NC=O	exchange of groups with methane	6.5	4.0
NC(=O)C(Br)CCC1CCC1 + [H][H] -> CCC(C)CCC(Br)C(N)=O	opening of the four-membered ring with hydrogen	-33.5	-25.5
C=CC(OCC=CS(C)=O)c1ccc(C)cc1 + ClCl -> C=CC(OCC=CS(C)=O)c1ccc(CCl)cc1 + Cl	chlorination of a saturated carbon	-26.5	-24.9
C=CC(OCC=CS(C)=O)c1ccc(C)cc1 + BrBr -> Cc1ccc(C(OCC=CS(C)=O)C(Br)CBr)cc1	addition of bromine to the C=C bond	-28.2	-16.0
C=CC(OCC=CS(C)=O)c1ccc(C)cc1 + ClCl -> C=CC(Cl)(OCC=CS(C)=O)c1ccc(C)cc1 + Cl	chlorination of a saturated carbon	-31.3	-29.7
C=CC(OCC=CS(C)=O)c1ccc(C)cc1 + O[N+](=O)[O-] -> C=CC(OCC=CS(C)=O)c1ccc(C)c([N+](=O)[O-])c1 + O	nitration of the aromatic ring with nitric acid	-28.8	-26.2
C=CC(OCC=CS(C)=O)c1ccc(C)cc1 + BrBr -> C=CC(OCC(Br)C(Br)S(C)=O)c1ccc(C)cc1	addition of bromine to the C=C bond	-25.6	-13.4
C=CC(OCC=CS(C)=O)c1ccc(C)cc1 + C=CC=C -> C=CC(OCC1CC=CCC1S(C)=O)c1ccc(C)cc1	Diels-Alder reaction with 1,3-butadiene	-41.3	-25.8
C=CC(OCC=CS(C)=O)c1ccc(C)cc1 + C -> C=CC + Cc1ccc(COCC=CS(C)=O)cc1	exchange of groups with methane	5.3	3.1
C=CC(OCC=CS(C)=O)c1ccc(C)cc1 + O[N+](=O)[O-] -> C=CC(OCC=CS(C)=O)c1ccc(C)cc1[N+](=O)[O-] + O	nitration of the aromatic ring with nitric acid	-28.2	-26.1
COCC=Cc1cccc(-c2ccccc2)c1 + ClCl -> COC(Cl)C=Cc1cccc(-c2ccccc2)c1 + Cl	chlorination of a saturated carbon	-34.0	-32.9
COCC=Cc1cccc(-c2ccccc2)c1 + O -> COCCC(O)c1cccc(-c2ccccc2)c1	addition of water to the C=C bond	-10.7	1.9
COCC=Cc1cccc(-c2ccccc2)c1 + Br -> COCCC(Br)c1cccc(-c2ccccc2)c1	addition of hydrogen bromide to the C=C bond	-16.4	-4.9
COCC=Cc1cccc(-c2ccccc2)c1 + O -> COCC(O)Cc1cccc(-c2ccccc2)c1	addition of water to the C=C bond	-10.8	1.3
COCC=Cc1cccc(-c2ccccc2)c1 + ClCl -> COCC=Cc1cccc(-c2ccccc2)c1Cl + Cl	chlorination of the aromatic ring	-26.4	-25.8
COCC=Cc1cccc(-c2ccccc2)c1 + BrBr -> COCC(Br)C(Br)c1cccc(-c2ccccc2)c1	addition of bromine to the C=C bond	-26.8	-14.3
COCC=Cc1cccc(-c2ccccc2)c1 + Br -> COCC(Br)Cc1cccc(-c2ccccc2)c1	addition of hydrogen bromide to the C=C bond	-16.6	-4.6
COCC=Cc1cccc(-c2ccccc2)c1 + Cl -> COCC(Cl)Cc1cccc(-c2ccccc2)c1	addition of hydrogen chloride to the C=C bond	-15.1	-3.2